A distorted molecule, computed positions (Å), displacements from the relaxed shape (Å), forces (meV/Å, ±9) and work on the way back, half of force times distance (meV). Atoms in the order of the SMILES, hydrogens last

**N#C/C(=C\c1ccc(Cl)cc1)C1CC1**

24
positions, displacements, forces, work
N -2.905 -1.650 0.001 -0.047 -0.045 0.054 3789 3891 428 165
C -2.090 -0.747 0.148 0.051 -0.028 -0.015 -5277 -4857 -486 63
C -1.381 0.388 0.486 -0.067 -0.028 0.037 6317 299 -308 222
C 0.094 0.326 0.432 0.063 -0.058 0.058 -5513 1756 194 219
C 0.933 -0.700 -0.003 -0.018 -0.008 -0.008 2388 -439 208 21
C 0.613 -2.023 -0.205 0.034 -0.007 0.057 -3961 -125 -750 88
C 1.501 -2.955 -0.621 -0.032 0.010 -0.024 2727 608 433 46
C 2.870 -2.614 -0.677 -0.001 -0.014 -0.002 -740 1792 106 12
Cl 4.078 -3.676 -1.157 0.022 0.109 -0.061 612 -1186 -299 49
C 3.287 -1.286 -0.416 0.016 0.011 -0.002 -1444 -1351 -197 19
C 2.301 -0.381 -0.109 -0.007 -0.023 -0.033 1148 2836 1141 55
C -2.109 1.613 0.786 -0.028 -0.021 -0.046 208 974 1504 48
C -1.605 3.085 0.586 -0.058 0.077 0.023 3359 -4633 -3834 320
C -2.646 2.426 -0.287 0.055 -0.058 -0.041 -3720 2630 1175 203
H 0.572 1.269 0.636 0.049 -0.047 0.011 57 144 200 1
H -0.508 -2.248 -0.222 -0.055 0.076 -0.016 1893 -171 282 61
H 1.255 -3.946 -0.782 0.012 0.040 0.016 -708 -1690 -431 41
H 4.315 -1.028 -0.456 0.001 0.000 0.018 603 194 -40 0
H 2.672 0.693 0.187 0.058 0.034 0.056 -970 -2033 -739 83
H -2.679 1.566 1.689 0.000 0.050 -0.037 -645 -316 234 12
H -1.726 3.762 1.321 0.018 -0.007 0.020 -953 2056 2075 -5
H -0.552 3.032 0.151 0.043 -0.065 0.088 -1543 577 542 28
H -2.497 2.138 -1.301 -0.001 -0.064 -0.033 356 137 -468 -3
H -3.709 2.867 -0.038 -0.025 -0.022 0.030 2016 -1096 -973 28

Sum of the work: 1775 meV. Energy above the relaxed shape: 1846 meV